**Electron affinities of radicals, calculated (gas phase, 298.15 K, from a machine-learned potential, ±0.5 kcal/mol)**

| radical | anion | electron affinity (kcal/mol) |
| --- | --- | --- |
| CCC1C[N]CC(CO)C1 | CCC1C[N-]CC(CO)C1 | 23.0 |
| CCC1CCOC[N]1 | CCC1CCOC[N-]1 | 31.2 |
| CCC1CNCC(C[O])C1 | CCC1CNCC(C[O-])C1 | 48.8 |